Isomers, calculated (isolated molecules, 298.15 K, ±0.9 kJ/mol)

C4H5BrF3NO

isomer: relative enthalpy (kJ/mol)
- C/N=C(/Br)COC(F)(F)F: 29.0
- C/N=C(\Br)COC(F)(F)F: 0.0

C11H16N2S

- CCc1ncncc1SC[C@@H]1C[C@@H]1C: 5.1
- CCc1ncncc1SC[C@@H]1C[C@H]1C: 0.0

C12H13ClO2S

- C=C(CO/C=C/c1ccc(Cl)cc1)[S@@](C)=O: 4.6
- C=C(CO/C=C\c1ccc(Cl)cc1)[S@@](C)=O: 0.0

C6H11NO2

- CC(=O)[C@@H](O)/C=C\CN: 6.0
- CC(=O)[C@@H](O)/C=C/CN: 0.0